Bond lengths and angles, calculated (gas phase, atoms numbered as in the SMILES, hydrogens last)

**C=C[C@@H]1C[C@H]1c1ccc(N)cc1**

bond,length (Å)
C1=C2,1.334
C2-C3,1.470
C3-C4,1.511
C4-C5,1.496
C5-C6,1.489
C6:C7,1.397
C7:C8,1.386
C8:C9,1.397
C9-N10,1.399
C9:C11,1.394
C11:C12,1.390
C5-C3,1.516
C12:C6,1.392
C1-H13,1.082
C1-H14,1.080
C2-H15,1.086
C3-H16,1.082
C4-H17,1.080
C4-H18,1.080
C5-H19,1.084
C7-H20,1.083
C8-H21,1.083
N10-H22,1.006
N10-H23,1.006
C11-H24,1.083
C12-H25,1.082

angle,value (degrees)
C1-C2-C3,124.6
C2-C3-C4,119.7
C2-C3-C5,119.2
C4-C3-C5,59.3
C3-C4-C5,60.5
C4-C5-C6,121.2
C4-C5-C3,60.2
C6-C5-C3,119.7
C5-C6-C7,120.1
C5-C6-C12,122.1
C7-C6-C12,117.8
C6-C7-C8,121.4
C7-C8-C9,120.4
C8-C9-N10,120.6

**C[S@@](=O)[C@@H](CN)C[Si](C)(C)C**

bond,length (Å)
C1-S2,1.793
S2=O3,1.490
S2-C4,1.833
C4-C5,1.531
C5-N6,1.457
C4-C7,1.520
C7-Si8,1.886
Si8-C9,1.873
Si8-C10,1.865
Si8-C11,1.870
C1-H12,1.087
C1-H13,1.087
C1-H14,1.089
C4-H15,1.095
C5-H16,1.092
C5-H17,1.098
N6-H18,1.010
N6-H19,1.014
C7-H20,1.092
C7-H21,1.094
C9-H22,1.092
C9-H23,1.092
C9-H24,1.091
C10-H25,1.089
C10-H26,1.092
C10-H27,1.090
C11-H28,1.091
C11-H29,1.091
C11-H30,1.091

angle,value (degrees)
C1-S2-O3,106.2
C1-S2-C4,99.4
O3-S2-C4,107.3
S2-C4-C5,105.4
S2-C4-C7,113.5
C5-C4-C7,114.2
C4-C5-N6,111.1
C4-C7-Si8,117.0
C7-Si8-C9,108.6
C7-Si8-C10,114.1
C7-Si8-C11,106.1
C9-Si8-C10,109.8
C9-Si8-C11,109.5
C10-Si8-C11,108.7

**C[S@@](=O)[C@H](CN)C[Si](C)(C)C**

bond,length (Å)
C1-S2,1.798
S2=O3,1.488
S2-C4,1.822
C4-C5,1.527
C5-N6,1.456
C4-C7,1.530
C7-Si8,1.885
Si8-C9,1.870
Si8-C10,1.867
Si8-C11,1.867
C1-H12,1.089
C1-H13,1.088
C1-H14,1.087
C4-H15,1.094
C5-H16,1.100
C5-H17,1.090
N6-H18,1.011
N6-H19,1.014
C7-H20,1.094
C7-H21,1.096
C9-H22,1.091
C9-H23,1.091
C9-H24,1.091
C10-H25,1.091
C10-H26,1.091
C10-H27,1.091
C11-H28,1.091
C11-H29,1.091
C11-H30,1.091

angle,value (degrees)
C1-S2-O3,105.6
C1-S2-C4,96.7
O3-S2-C4,108.2
S2-C4-C5,107.6
S2-C4-C7,109.2
C5-C4-C7,112.3
C4-C5-N6,110.5
C4-C7-Si8,113.1
C7-Si8-C9,107.7
C7-Si8-C10,110.8
C7-Si8-C11,108.8
C9-Si8-C10,109.4
C9-Si8-C11,109.9
C10-Si8-C11,110.2

**FC(F)[C@@H]1CC[C@@H](c2ccco2)C1**

bond,length (Å)
F1-C2,1.361
C2-F3,1.365
C2-C4,1.505
C4-C5,1.546
C5-C6,1.529
C6-C7,1.526
C7-C8,1.482
C8:C9,1.358
C9:C10,1.434
C10:C11,1.353
C11:O12,1.362
C7-C13,1.537
C13-C4,1.544
O12:C8,1.365
C2-H14,1.090
C4-H15,1.090
C5-H16,1.090
C5-H17,1.087
C6-H18,1.093
C6-H19,1.089
C7-H20,1.094
C9-H21,1.075
C10-H22,1.075
C11-H23,1.074
C13-H24,1.089
C13-H25,1.090

angle,value (degrees)
F1-C2-F3,106.6
F1-C2-C4,110.5
F3-C2-C4,110.7
C2-C4-C5,112.1
C2-C4-C13,111.4
C5-C4-C13,106.0
C4-C5-C6,105.0
C5-C6-C7,103.2
C6-C7-C8,114.2
C6-C7-C13,102.5
C8-C7-C13,113.9
C7-C8-C9,133.8
C7-C8-O12,116.3
C9-C8-O12,109.9

**FC(F)[C@@H]1CC[C@H](c2ccco2)C1**

bond,length (Å)
F1-C2,1.363
C2-F3,1.363
C2-C4,1.501
C4-C5,1.538
C5-C6,1.526
C6-C7,1.539
C7-C8,1.488
C8:C9,1.357
C9:C10,1.433
C10:C11,1.352
C11:O12,1.364
C7-C13,1.545
C13-C4,1.548
O12:C8,1.368
C2-H14,1.090
C4-H15,1.091
C5-H16,1.091
C5-H17,1.087
C6-H18,1.089
C6-H19,1.092
C7-H20,1.090
C9-H21,1.076
C10-H22,1.075
C11-H23,1.074
C13-H24,1.089
C13-H25,1.088

angle,value (degrees)
F1-C2-F3,106.6
F1-C2-C4,110.2
F3-C2-C4,110.4
C2-C4-C5,111.7
C2-C4-C13,111.9
C5-C4-C13,106.2
C4-C5-C6,104.2
C5-C6-C7,104.1
C6-C7-C8,113.2
C6-C7-C13,103.2
C8-C7-C13,112.8
C7-C8-C9,132.7
C7-C8-O12,117.6
C9-C8-O12,109.7

**CC(C)(C)[C@@H]1[C@@H]2CCCN(CO)[C@@]21C(=O)Nc1cnc(NN)[nH]1**

bond,length (Å)
C1-C2,1.526
C2-C3,1.533
C2-C4,1.530
C2-C5,1.524
C5-C6,1.496
C6-C7,1.523
C7-C8,1.536
C8-C9,1.519
C9-N10,1.451
N10-C11,1.411
C11-O12,1.446
N10-C13,1.422
C13-C14,1.509
C14=O15,1.232
C14-N16,1.351
N16-C17,1.394
C17:C18,1.363
C18:N19,1.387
N19:C20,1.307
C20-N21,1.391
N21-N22,1.420
C20:N23,1.360
C13-C5,1.530
N23:C17,1.376
C13-C6,1.528
C1-H24,1.087
C1-H25,1.091
C1-H26,1.088
C3-H27,1.090
C3-H28,1.091
C3-H29,1.091
C4-H30,1.090
C4-H31,1.091
C4-H32,1.091
C5-H33,1.085
C6-H34,1.081
C7-H35,1.091
C7-H36,1.091
C8-H37,1.091
C8-H38,1.089
C9-H39,1.092
C9-H40,1.097
C11-H41,1.093
C11-H42,1.086
O12-H43,0.960
N16-H44,1.015
C18-H45,1.075
N21-H46,1.008
N22-H47,1.010
N22-H48,1.015
N23-H49,1.008

angle,value (degrees)
C1-C2-C3,107.8
C1-C2-C4,109.1
C1-C2-C5,117.0
C3-C2-C4,108.5
C3-C2-C5,105.7
C4-C2-C5,108.3
C2-C5-C6,129.8
C2-C5-C13,130.1
C6-C5-C13,60.6
C5-C6-C7,129.4
C5-C6-C13,60.8
C7-C6-C13,120.4
C6-C7-C8,116.5
C7-C8-C9,111.0